## Computed bond lengths and angles (gas phase, atoms numbered as in the SMILES, hydrogens last)

### c1cnnc(COC2CCCCC2)c1

bond,length (Å)
C1:C2,1.393
C2:N3,1.330
N3:N4,1.331
N4:C5,1.332
C5-C6,1.503
C6-O7,1.406
O7-C8,1.422
C8-C9,1.516
C9-C10,1.525
C10-C11,1.525
C11-C12,1.524
C12-C13,1.527
C5:C14,1.395
C14:C1,1.377
C13-C8,1.522

angle,value (degrees)
C2-C1-C14,117.3
C1-C2-N3,123.5
C2-N3-N4,119.1
N3-N4-C5,120.0
N4-C5-C6,114.3
N4-C5-C14,123.2
C6-C5-C14,122.5
C5-C6-O7,109.2
C6-O7-C8,113.8
O7-C8-C9,106.7
O7-C8-C13,112.6
C9-C8-C13,111.0
C8-C9-C10,111.2
C9-C10-C11,111.1

### c1cnnc(CO[C@@H]2COC[C@H]3CCCC[C@@H]32)c1

bond,length (Å)
C1:C2,1.395
C2:N3,1.328
N3:N4,1.335
N4:C5,1.330
C5-C6,1.509
C6-O7,1.411
O7-C8,1.421
C8-C9,1.524
C9-O10,1.412
O10-C11,1.418
C11-C12,1.518
C12-C13,1.524
C13-C14,1.526
C14-C15,1.526
C15-C16,1.526
C16-C17,1.523
C5:C18,1.397
C18:C1,1.374
C17-C8,1.522
C17-C12,1.530

angle,value (degrees)
C2-C1-C18,117.2
C1-C2-N3,123.7
C2-N3-N4,119.0
N3-N4-C5,120.0
N4-C5-C6,115.2
N4-C5-C18,123.3
C6-C5-C18,121.5
C5-C6-O7,113.3
C6-O7-C8,114.5
O7-C8-C9,113.0
O7-C8-C17,107.6
C9-C8-C17,109.4
C8-C9-O10,112.2
C9-O10-C11,111.3

### c1cnnc(CO[C@@H]2COC[C@H]3CCCC[C@H]32)c1

bond,length (Å)
C1:C2,1.395
C2:N3,1.328
N3:N4,1.335
N4:C5,1.331
C5-C6,1.509
C6-O7,1.411
O7-C8,1.423
C8-C9,1.524
C9-O10,1.412
O10-C11,1.419
C11-C12,1.522
C12-C13,1.529
C13-C14,1.526
C14-C15,1.524
C15-C16,1.525
C16-C17,1.529
C5:C18,1.397
C18:C1,1.374
C17-C8,1.525
C17-C12,1.536

angle,value (degrees)
C2-C1-C18,117.3
C1-C2-N3,123.7
C2-N3-N4,119.0
N3-N4-C5,120.0
N4-C5-C6,115.0
N4-C5-C18,123.3
C6-C5-C18,121.7
C5-C6-O7,113.4
C6-O7-C8,114.5
O7-C8-C9,112.7
O7-C8-C17,106.4
C9-C8-C17,111.0
C8-C9-O10,112.2
C9-O10-C11,111.1

### c1cnnc(CSc2cocn2)c1

bond,length (Å)
C1:C2,1.396
C2:N3,1.326
N3:N4,1.336
N4:C5,1.331
C5-C6,1.502
C6-S7,1.806
S7-C8,1.743
C8:C9,1.356
C9:O10,1.372
O10:C11,1.345
C11:N12,1.289
C5:C13,1.399
C13:C1,1.373
N12:C8,1.392

angle,value (degrees)
C2-C1-C13,117.2
C1-C2-N3,123.6
C2-N3-N4,119.1
N3-N4-C5,120.1
N4-C5-C6,115.3
N4-C5-C13,122.8
C6-C5-C13,121.9
C5-C6-S7,114.0
C6-S7-C8,99.8
S7-C8-C9,132.2
S7-C8-N12,118.5
C9-C8-N12,109.3
C8-C9-O10,107.3
C9-O10-C11,104.4